# Tautomeric equilibria (computed, isolated molecules, 298.15 K, ±0.6 kcal/mol)

tautomer A: tautomer B | ΔH (A to B) (kcal/mol) | ΔG (A to B) (kcal/mol) | B at equilibrium (%)
CC(C)c1cccc(C(=O)CCN)c1: CC(C)c1cccc(C(O)=CCN)c1 | 7.6 | 8.0 | <1
CC(C)(C)C1CN(C(N)=O)CCO1: CC(C)(C)C1CN(C(=N)O)CCO1 | 14.6 | 14.7 | <1
NC(=O)c1ccnc(C=O)c1: N=C(O)c1ccnc(C=O)c1 | 11.6 | 12.1 | <1